**Bond dissociation enthalpies, computed (isolated molecules, 298.15 K, machine-learned potential, ±0.02 eV)**

C=CC[SiH3]

bond	radicals formed	bond dissociation enthalpy (eV)
C-Si	[CH2]C=C (allyl radical) + [SiH3]	3.129
C-H	C=C[CH][SiH3] + [H] (hydrogen atom)	3.702
Si-H	C=CC[SiH2] + [H] (hydrogen atom)	4.020
C-C	[CH]=C (vinyl radical) + [CH2][SiH3]	4.274
C-H	C=[C]C[SiH3] + [H] (hydrogen atom)	4.631
C-H	[CH]=CC[SiH3] + [H] (hydrogen atom)	4.827

C=CC[Si](C)(C)C

bond	radicals formed	bond dissociation enthalpy (eV)
C-Si	[CH2]C=C (allyl radical) + C[Si](C)C	3.342
C-H	C=C[CH][Si](C)(C)C + [H] (hydrogen atom)	3.718
C-Si	C=CC[Si](C)C + [CH3] (methyl radical)	4.015
C-C	[CH]=C (vinyl radical) + [CH2][Si](C)(C)C	4.300
C-H	[CH2][Si](C)(C)CC=C + [H] (hydrogen atom)	4.394
C-H	C=[C]C[Si](C)(C)C + [H] (hydrogen atom)	4.631
C-H	[CH]=CC[Si](C)(C)C + [H] (hydrogen atom)	4.822

C=CCc1ccc(C#N)cc1

bond	radicals formed	bond dissociation enthalpy (eV)
C-H	C=C[CH]c1ccc(C#N)cc1 + [H] (hydrogen atom)	3.380
C-C	[CH]=C (vinyl radical) + [CH2]c1ccc(C#N)cc1	3.806
C-C	[CH2]C=C (allyl radical) + N#Cc1cc[c]cc1	3.860
C-H	C=[C]Cc1ccc(C#N)cc1 + [H] (hydrogen atom)	4.685
C-H	[CH]=CCc1ccc(C#N)cc1 + [H] (hydrogen atom)	4.833
C-H	C=CCc1[c]cc(C#N)cc1 + [H] (hydrogen atom)	4.915
C-H	C=CCc1c[c]c(C#N)cc1 + [H] (hydrogen atom)	4.960
C-C	C=CCc1cc[c]cc1 + [C]#N	5.823

C=CCc1ccc(C(F)(F)F)cc1

bond	radicals formed	bond dissociation enthalpy (eV)
C-H	C=C[CH]c1ccc(C(F)(F)F)cc1 + [H] (hydrogen atom)	3.401
C-C	[CH]=C (vinyl radical) + [CH2]c1ccc(C(F)(F)F)cc1	3.835
C-C	[CH2]C=C (allyl radical) + FC(F)(F)c1cc[c]cc1	3.853
C-H	C=[C]Cc1ccc(C(F)(F)F)cc1 + [H] (hydrogen atom)	4.682
C-C	C=CCc1cc[c]cc1 + F[C](F)F	4.814
C-H	[CH]=CCc1ccc(C(F)(F)F)cc1 + [H] (hydrogen atom)	4.838
C-H	C=CCc1[c]cc(C(F)(F)F)cc1 + [H] (hydrogen atom)	4.916
C-H	C=CCc1c[c]c(C(F)(F)F)cc1 + [H] (hydrogen atom)	4.945
C-F	C=CCc1ccc([C](F)F)cc1 + [F] (fluorine atom)	5.184

C=CCc1ccc(N)cc1

bond	radicals formed	bond dissociation enthalpy (eV)
C-H	C=C[CH]c1ccc(N)cc1 + [H] (hydrogen atom)	3.360
C-C	[CH]=C (vinyl radical) + [CH2]c1ccc(N)cc1	3.787
C-C	[CH2]C=C (allyl radical) + Nc1cc[c]cc1	3.852
N-H	C=CCc1ccc([NH])cc1 + [H] (hydrogen atom)	3.908
C-N	C=CCc1cc[c]cc1 + [NH2] (amino radical)	4.506
C-H	C=[C]Cc1ccc(N)cc1 + [H] (hydrogen atom)	4.666
C-H	[CH]=CCc1ccc(N)cc1 + [H] (hydrogen atom)	4.828
C-H	C=CCc1[c]cc(N)cc1 + [H] (hydrogen atom)	4.879
C-H	C=CCc1c[c]c(N)cc1 + [H] (hydrogen atom)	4.902

C=CCc1ccc([N+](=O)[O-])cc1

bond	radicals formed	bond dissociation enthalpy (eV)
C-N	C=CCc1cc[c]cc1 + O=[N+][O-]	3.217
C-H	C=C[CH]c1ccc([N+](=O)[O-])cc1 + [H] (hydrogen atom)	3.379
C-C	[CH]=C (vinyl radical) + [CH2]c1ccc([N+](=O)[O-])cc1	3.809
C-C	[CH2]C=C (allyl radical) + O=[N+]([O-])c1cc[c]cc1	3.870
C-H	C=[C]Cc1ccc([N+](=O)[O-])cc1 + [H] (hydrogen atom)	4.688
C-H	[CH]=CCc1ccc([N+](=O)[O-])cc1 + [H] (hydrogen atom)	4.833
C-H	C=CCc1[c]cc([N+](=O)[O-])cc1 + [H] (hydrogen atom)	4.924
C-H	C=CCc1c[c]c([N+](=O)[O-])cc1 + [H] (hydrogen atom)	5.003

C=CCc1cccs1 (2-allylthiophene)

bond	radicals formed	bond dissociation enthalpy (eV)
C-H	C=C[CH]c1cccs1 + [H] (hydrogen atom)	3.374
C-C	[CH]=C (vinyl radical) + [CH2]c1cccs1	3.711
C-C	[CH2]C=C (allyl radical) + [c]1cccs1	4.038
C-H	C=[C]Cc1cccs1 + [H] (hydrogen atom)	4.695
C-H	[CH]=CCc1cccs1 + [H] (hydrogen atom)	4.831
C-H	C=CCc1c[c]cs1 + [H] (hydrogen atom)	4.997
C-H	C=CCc1[c]ccs1 + [H] (hydrogen atom)	5.001
C-H	C=CCc1cc[c]s1 + [H] (hydrogen atom)	5.095

CC#CC=CC

bond	radicals formed	bond dissociation enthalpy (eV)
C-H	[CH2]C=CC#CC + [H] (hydrogen atom)	3.623
C-H	[CH2]C#CC=CC + [H] (hydrogen atom)	3.790
C-H	CC#C[C]=CC + [H] (hydrogen atom)	4.418
C-C	[CH]=CC#CC + [CH3] (methyl radical)	4.521
C-H	C[C]=CC#CC + [H] (hydrogen atom)	4.759
C-C	[CH3] (methyl radical) + [C]#CC=CC	5.295
C-C	[C]#CC + [CH]=CC	6.007